Bond strengths, calculated (gas phase, 298.15 K, some bonds left out, ±2 kJ/mol)

CC(C)CNC(=O)OCN(C)C:

bond	radicals formed	bond dissociation enthalpy (kJ/mol)
C-N	C[N]COC(=O)NCC(C)C + [CH3] (methyl radical)	338
C-C	C[CH]C (isopropyl radical) + [CH2]NC(=O)OCN(C)C	345
C-N	[CH2]OC(=O)NCC(C)C + C[N]C	347
C-O	CC(C)CNC([O])=O + [CH2]N(C)C	354
C-C	[CH3] (methyl radical) + C[CH]CNC(=O)OCN(C)C	374
C-H	CC(C)[CH]NC(=O)OCN(C)C + [H] (hydrogen atom)	397
C-H	[CH2]N(C)COC(=O)NCC(C)C + [H] (hydrogen atom)	399
C-N	[CH2]C(C)C + CN(C)COC([NH])=O	401
C-H	CC(C)CNC(=O)O[CH]N(C)C + [H] (hydrogen atom)	401
C-H	C[C](C)CNC(=O)OCN(C)C + [H] (hydrogen atom)	408
C-O	CC(C)CN[C]=O + CN(C)C[O]	413
C-N	CC(C)C[NH] + CN(C)CO[C]=O	415
C-H	[CH2]C(C)CNC(=O)OCN(C)C + [H] (hydrogen atom)	426
N-H	CC(C)C[N]C(=O)OCN(C)C + [H] (hydrogen atom)	447

CC(C)CNC(=O)OCO:

bond	radicals formed	bond dissociation enthalpy (kJ/mol)
C-C	C[CH]C (isopropyl radical) + [CH2]NC(=O)OCO	347
C-C	[CH3] (methyl radical) + C[CH]CNC(=O)OCO	373
C-O	CC(C)CNC([O])=O + [CH2]O	392
C-H	CC(C)[CH]NC(=O)OCO + [H] (hydrogen atom)	396
C-H	C[C](C)CNC(=O)OCO + [H] (hydrogen atom)	408
C-H	CC(C)CNC(=O)O[CH]O + [H] (hydrogen atom)	410
C-N	[CH2]C(C)C + [NH]C(=O)OCO	412
C-O	CC(C)CN[C]=O + [O]CO	416
C-O	[CH2]OC(=O)NCC(C)C + [OH] (hydroxyl radical)	425
C-H	[CH2]C(C)CNC(=O)OCO + [H] (hydrogen atom)	426
C-N	CC(C)C[NH] + O=[C]OCO	435
O-H	CC(C)CNC(=O)OC[O] + [H] (hydrogen atom)	450
N-H	CC(C)C[N]C(=O)OCO + [H] (hydrogen atom)	454

CC(C)CNC(=O)OCS(C)(=O)=O:

bond	radicals formed	bond dissociation enthalpy (kJ/mol)
C-S	[CH2]OC(=O)NCC(C)C + C[S](=O)=O	284
C-S	CC(C)CNC(=O)OC[S](=O)=O + [CH3] (methyl radical)	298
C-C	C[CH]C (isopropyl radical) + [CH2]NC(=O)OCS(C)(=O)=O	348
C-O	CC(C)CNC([O])=O + [CH2]S(C)(=O)=O	369
C-C	[CH3] (methyl radical) + C[CH]CNC(=O)OCS(C)(=O)=O	373
C-H	CC(C)[CH]NC(=O)OCS(C)(=O)=O + [H] (hydrogen atom)	398
C-H	C[C](C)CNC(=O)OCS(C)(=O)=O + [H] (hydrogen atom)	406
C-H	CC(C)CNC(=O)O[CH]S(C)(=O)=O + [H] (hydrogen atom)	412
C-N	[CH2]C(C)C + CS(=O)(=O)COC([NH])=O	414
C-O	CC(C)CN[C]=O + CS(=O)(=O)C[O]	419
C-H	[CH2]C(C)CNC(=O)OCS(C)(=O)=O + [H] (hydrogen atom)	425
C-H	[CH2]S(=O)(=O)COC(=O)NCC(C)C + [H] (hydrogen atom)	434
C-N	CC(C)C[NH] + CS(=O)(=O)CO[C]=O	437
N-H	CC(C)C[N]C(=O)OCS(C)(=O)=O + [H] (hydrogen atom)	453

CC(C)CNC(=O)OC[N+](=O)[O-]:

bond	radicals formed	bond dissociation enthalpy (kJ/mol)
C-N	[CH2]OC(=O)NCC(C)C + O=[N+][O-]	253
C-C	C[CH]C (isopropyl radical) + [CH2]NC(=O)OC[N+](=O)[O-]	352
C-O	CC(C)CNC([O])=O + [CH2][N+](=O)[O-]	372
C-C	[CH3] (methyl radical) + C[CH]CNC(=O)OC[N+](=O)[O-]	373
C-H	CC(C)[CH]NC(=O)OC[N+](=O)[O-] + [H] (hydrogen atom)	400
C-H	C[C](C)CNC(=O)OC[N+](=O)[O-] + [H] (hydrogen atom)	408
C-H	CC(C)CNC(=O)O[CH][N+](=O)[O-] + [H] (hydrogen atom)	415
C-N	[CH2]C(C)C + [NH]C(=O)OC[N+](=O)[O-]	419
C-O	CC(C)CN[C]=O + [O]C[N+](=O)[O-]	419
C-H	[CH2]C(C)CNC(=O)OC[N+](=O)[O-] + [H] (hydrogen atom)	427
C-N	CC(C)C[NH] + O=[C]OC[N+](=O)[O-]	449
N-H	CC(C)C[N]C(=O)OC[N+](=O)[O-] + [H] (hydrogen atom)	457

CC(C)COC(=O)NCBr:

bond	radicals formed	bond dissociation enthalpy (kJ/mol)
C-Br	[CH2]NC(=O)OCC(C)C + [Br] (bromine atom)	273
C-C	C[CH]C (isopropyl radical) + [CH2]OC(=O)NCBr	372
C-C	[CH3] (methyl radical) + C[CH]COC(=O)NCBr	375
C-O	[CH2]C(C)C + [O]C(=O)NCBr	385
C-N	CC(C)COC([NH])=O + [CH2]Br	403
C-H	CC(C)COC(=O)N[CH]Br + [H] (hydrogen atom)	404
C-H	C[C](C)COC(=O)NCBr + [H] (hydrogen atom)	408
C-H	CC(C)[CH]OC(=O)NCBr + [H] (hydrogen atom)	413
C-O	CC(C)C[O] + O=[C]NCBr	424
C-N	CC(C)CO[C]=O + [NH]CBr	425
C-H	[CH2]C(C)COC(=O)NCBr + [H] (hydrogen atom)	427
N-H	CC(C)COC(=O)[N]CBr + [H] (hydrogen atom)	457

CC(C)COC(=O)NCC(=O)O:

bond	radicals formed	bond dissociation enthalpy (kJ/mol)
C-H	CC(C)COC(=O)N[CH]C(=O)O + [H] (hydrogen atom)	348
C-C	[CH2]NC(=O)OCC(C)C + O=[C]O	359
C-C	C[CH]C (isopropyl radical) + [CH2]OC(=O)NCC(=O)O	369
C-C	[CH3] (methyl radical) + C[CH]COC(=O)NCC(=O)O	373
C-O	[CH2]C(C)C + [O]C(=O)NCC(=O)O	380
C-N	CC(C)COC([NH])=O + [CH2]C(=O)O	383
C-H	C[C](C)COC(=O)NCC(=O)O + [H] (hydrogen atom)	409
C-H	CC(C)[CH]OC(=O)NCC(=O)O + [H] (hydrogen atom)	411
C-O	CC(C)C[O] + O=[C]NCC(=O)O	417
C-N	CC(C)CO[C]=O + [NH]CC(=O)O	423
C-H	[CH2]C(C)COC(=O)NCC(=O)O + [H] (hydrogen atom)	427
N-H	CC(C)COC(=O)[N]CC(=O)O + [H] (hydrogen atom)	455
C-O	CC(C)COC(=O)NC[C]=O + [OH] (hydroxyl radical)	459